# Computed geometry (gas phase, Å, at the energy minimum)

46
C18H24N2O2
H -0.7254 2.4975 -0.4135
C 2.8176 -0.9357 -2.2016
C 4.4398 0.7175 0.2685
H -3.4032 -1.7025 -1.9855
C -4.8342 1.2913 0.0154
N -1.5090 2.7475 0.1745
C 4.2139 -0.1708 -0.9286
H 5.2966 0.3131 0.8149
H -2.2743 3.0264 -0.4253
H -4.5895 0.1791 -1.7831
C -3.9552 0.7539 -1.1059
H -5.1045 0.4826 0.7045
C 2.1960 -1.2488 0.2366
C 0.3982 -2.7899 0.3923
H 3.7676 -2.3723 -0.7356
C -2.8144 -0.1260 -0.6659
H 3.3369 -1.4161 -3.0341
H -1.2047 1.5506 1.8343
H -5.7493 1.6978 -0.4126
H 2.4375 1.3601 0.7502
C -3.2529 1.9651 1.6531
C 3.2421 0.7803 1.2095
H 3.5399 -1.2468 1.9197
C -1.8844 0.2684 0.3118
H -3.5802 1.6063 -1.6785
O -4.2495 2.3592 0.7322
C 3.2919 -1.3975 -0.8203
H -3.6048 1.1184 2.2522
H 1.9459 -0.5995 2.2700
H 5.1732 -0.4411 -1.3830
O 3.3542 0.3868 -1.9575
H 4.7254 1.7106 -0.0831
H 1.4422 -0.5633 -0.1629
H -0.1460 -0.2946 1.4131
C 2.7360 -0.6243 1.5173
H -3.1022 2.8256 2.3022
N 1.6496 -2.5710 0.4996
C -1.6495 -2.2490 -0.8896
H 1.7435 -0.9169 -2.3856
C -0.8490 -0.6006 0.6483
H 3.5244 1.2966 2.1272
H 0.0837 -3.8220 0.5455
H -1.5764 -3.2253 -1.3510
C -1.9168 1.6188 1.0062
C -0.7006 -1.8522 0.0478
C -2.6803 -1.3875 -1.2438
SMILES: N[C@H]1COCCc2ccc(/C=N\[C@H]3CCC[C@@H]4OC[C@H]34)cc21

34
C11H13N7O2S
N 0.4813 -5.8078 -1.1878
C -0.6120 0.6338 1.4397
N 0.3602 1.8740 -1.5833
H 3.5583 1.9367 0.4646
C -0.8440 -3.4834 -1.0242
H -1.4873 1.0684 1.9159
C -1.5805 2.9090 -0.5881
C 0.8455 -4.8868 -0.2804
H 1.6931 0.3433 0.0842
C -1.0177 -0.4134 0.5112
O -3.3318 3.8962 0.2905
N -1.6003 -2.3394 -1.0514
N 2.6067 2.2636 0.3563
H 1.6830 -5.1663 0.3425
H 0.4957 -2.9352 0.5936
N -0.5362 -5.5501 -1.9830
C -0.3138 2.1807 -0.5338
H 2.4780 2.4703 -0.6264
H -2.3454 -2.3112 -1.7274
N -1.2003 -4.4118 -1.9186
H 2.1710 1.6300 2.7939
H 0.2264 2.6042 1.4681
C -1.3440 -1.2876 -0.2535
S 0.4620 -0.0844 2.7498
O -0.2583 2.3046 -2.7602
H 0.3454 1.9871 -3.4350
N -2.1530 3.2014 0.5187
C 0.2114 -3.6764 -0.1391
C 1.6726 1.2166 0.7463
H 2.7981 0.0698 2.2181
C 1.9608 0.7631 2.1693
C 0.2434 1.7457 0.7924
H -3.6597 4.0619 1.1779
H -2.0086 3.1932 -1.5408
SMILES: N[C@H]1CS[C@H](C#CNc2ccnnn2)[C@@H]1C(/C=N/O)=N/O

31
C8H10F4N4O2S3
S 0.2906 2.2120 -2.9559
H 3.2634 -0.6946 -0.6217
H 1.2330 -1.7267 -2.3158
C 2.0591 2.1319 -2.6325
C -0.3438 0.6601 -2.3003
H 0.5205 1.1056 4.1428
F -3.6491 -1.2407 1.8183
N -1.7137 -0.5594 2.7419
C -2.7934 -1.5160 2.7825
H 0.2094 1.3262 -0.3102
H -0.0017 -0.1634 -2.9217
C -1.0903 0.0269 1.6881
H -1.4194 0.7658 -2.4485
C -0.0128 0.3912 -0.8284
S 2.8320 0.5052 -2.5674
N -0.1061 0.7837 2.1113
F -3.3975 -1.4401 3.9457
H 2.6294 0.9078 -0.2246
C 1.1360 -0.6256 -0.5973
H 2.5327 2.6538 -3.4624
O -2.5750 0.7429 -0.3186
S -1.5160 -0.1717 -0.0361
N 1.0638 -1.8706 -1.3290
H 1.1320 -0.8705 0.4678
H 0.1647 -2.3174 -1.2122
F 2.3612 2.8385 -1.4791
O -1.7009 -1.5756 -0.2566
C 2.4858 0.0318 -0.8523
C -0.1563 0.6186 3.4642
F -2.3348 -2.7436 2.6153
N -1.1029 -0.1864 3.8924
SMILES: N[C@H]1CS[C@H](F)SC[C@H]1S(=O)(=O)c1ncnn1C(F)(F)F

31
C8H10F4N4O2S3
N 3.7398 -0.9202 -1.3788
F 1.3970 -2.3103 -3.3966
C -0.7096 -0.4064 0.9888
S -2.2727 2.7916 0.7950
H -2.8054 0.7646 -0.3936
C -1.9528 1.4393 -0.3567
H 0.6151 -1.8048 1.6863
C -1.2949 0.0641 2.3244
C -0.6463 0.6946 -0.0697
C 1.6587 -0.1716 -1.3958
H -0.8349 0.9905 2.6705
C 3.6248 0.2847 -0.8640
H 0.1342 1.4209 0.1724
F 3.2727 -3.0770 -2.6853
F -2.8264 2.7069 3.2805
F 1.5150 -3.2632 -1.4725
H 1.2444 -0.2970 1.6043
H 4.4788 0.8173 -0.4857
H -1.3436 -1.2042 0.5981
N 0.6340 -0.9568 1.1357
H -4.2910 2.2363 2.0123
C 2.1536 -2.4876 -2.3298
S -0.1026 -0.0311 -1.6348
H -1.0896 -0.7049 3.0688
C -3.2299 2.0317 2.1420
H -1.8730 1.9368 -1.3222
N 2.3627 0.7941 -0.8570
S -3.0927 0.2700 2.3379
O -0.6540 -1.3413 -1.7733
N 2.4626 -1.2092 -1.7332
O -0.2741 0.9423 -2.6679
SMILES: N[C@H]1CS[C@@H](F)SC[C@@H]1S(=O)(=O)c1ncnn1C(F)(F)F

41
C15H21N3OS
H 1.9331 -2.1580 -2.8997
N 0.8523 -3.8623 -1.3282
C 2.1233 0.2988 -0.6843
H -0.3352 -0.6911 -1.5151
H 0.4755 -1.5351 -3.6581
H 3.5711 -0.3249 -1.9661
H -1.8073 -2.0750 -0.0900
N -0.2252 0.1126 1.0879
S -0.0166 -2.5436 1.4647
C -3.1274 4.0214 2.4580
H 2.2122 -1.8039 -0.2950
H -2.2643 1.5532 0.3110
H -1.9306 4.7032 4.1053
H -0.8276 -2.9834 -2.1424
C 0.4809 -1.4274 -1.5070
C -3.2184 3.1307 1.3944
C -2.0059 4.0073 3.2821
H 1.4973 -0.7723 1.7604
H 2.8352 0.5434 0.1038
N 2.7997 0.3322 -1.9724
H 1.3126 -3.9179 -0.4266
H -1.4771 -3.7917 0.1176
H 1.3734 1.0939 -0.6893
H 1.1374 0.7861 -3.1099
C -0.1564 -2.8076 -1.2962
C 1.1953 -1.3549 -2.8542
H -1.1955 -0.1271 0.9843
C 1.4334 -1.0371 -0.3720
H -4.0792 3.1516 0.7413
C 0.7438 -0.9677 0.9964
C -2.1958 2.2180 1.1619
C 1.8848 -0.0111 -3.0539
H -0.0941 3.0815 3.6637
H 0.4098 -4.7591 -1.4798
C -1.0751 2.1949 1.9922
H -3.9233 4.7297 2.6391
C 0.0621 1.2413 1.8017
C -0.9800 3.1024 3.0459
O 1.1740 1.4669 2.2484
C -1.0081 -2.8180 -0.0259
H 2.4360 0.0000 -3.9940
SMILES: N[C@H]1CS[C@H](NC(=O)c2ccccc2)[C@@H]2CNCC[C@H]21

23
C4H9N3O5S2
O 1.6284 1.0236 -3.5704
C -0.5447 0.5165 0.0577
H 2.5309 0.1773 1.5482
O -0.3357 -0.2268 -1.1440
C 0.9101 -0.2167 -1.7276
C 0.3921 0.1117 1.1892
H 0.9085 -0.9491 -2.5279
H 1.9371 1.4901 0.5135
H -0.4524 1.5849 -0.1383
S 2.3144 -0.5819 -0.6583
O -2.3860 0.7929 1.8039
H -1.8734 -1.7623 1.0669
O -3.0486 0.8514 -0.5972
H 0.1291 0.7511 2.0313
H 0.7438 -1.8911 1.0076
C 1.8252 0.4352 0.7598
O 0.9555 2.1383 -1.8300
N -2.5729 -1.2964 0.4939
S -2.2875 0.2994 0.4705
H -2.6344 -1.6711 -0.4426
N 1.1770 1.1069 -2.4450
H 0.4953 -1.4073 2.5463
N 0.1883 -1.2766 1.5924
SMILES: N[C@H]1CS[C@H]([N+](=O)[O-])O[C@H]1S(N)(=O)=O